Bond lengths and angles, calculated (isolated molecules, atoms numbered as in the SMILES, hydrogens last):

N#CC(=N)CF

bond	length (Å)
N1#C2	1.157
C2-C3	1.451
C3=N4	1.268
C3-C5	1.508
C5-F6	1.373

angle	value (degrees)
N1-C2-C3	175.3
C2-C3-N4	119.7
C2-C3-C5	114.0
N4-C3-C5	126.4
C3-C5-F6	109.3

N#CC(=N)CN

bond	length (Å)
N1#C2	1.157
C2-C3	1.452
C3=N4	1.269
C3-C5	1.518
C5-N6	1.450

angle	value (degrees)
N1-C2-C3	175.4
C2-C3-N4	119.2
C2-C3-C5	114.7
N4-C3-C5	126.1
C3-C5-N6	110.3

N#CC(=N)CO

bond	length (Å)
N1#C2	1.158
C2-C3	1.450
C3=N4	1.271
C3-C5	1.503
C5-O6	1.395

angle	value (degrees)
N1-C2-C3	179.8
C2-C3-N4	123.6
C2-C3-C5	116.8
N4-C3-C5	119.6
C3-C5-O6	111.6

N#CCC(=N)C#N

bond	length (Å)
N1#C2	1.155
C2-C3	1.463
C3-C4	1.509
C4=N5	1.270
C4-C6	1.452
C6#N7	1.158

angle	value (degrees)
N1-C2-C3	179.2
C2-C3-C4	111.8
C3-C4-N5	119.9
C3-C4-C6	116.8
N5-C4-C6	123.2
C4-C6-N7	178.8

N#CCC(=N)C=O

bond	length (Å)
N1#C2	1.156
C2-C3	1.457
C3-C4	1.514
C4=N5	1.270
C4-C6	1.496
C6=O7	1.207

angle	value (degrees)
N1-C2-C3	176.2
C2-C3-C4	111.5
C3-C4-N5	128.4
C3-C4-C6	115.2
N5-C4-C6	116.5
C4-C6-O7	122.2

N#CCC(=N)CBr

bond	length (Å)
N1#C2	1.156
C2-C3	1.457
C3-C4	1.520
C4=N5	1.268
C4-C6	1.498
C6-Br7	1.948

angle	value (degrees)
N1-C2-C3	176.8
C2-C3-C4	112.1
C3-C4-N5	126.5
C3-C4-C6	115.6
N5-C4-C6	117.9
C4-C6-Br7	110.9